# Computed reaction enthalpies from bond strengths (isolated molecules, 298.15 K, bond dissociation enthalpies in kcal/mol, ±0.5 kcal/mol)

COC(=O)n1ncnn1 + ammonia, N -> CON + O=Cn1ncnn1
Broken: O-C in COC(=O)n1ncnn1 102.2, N-H in ammonia, N 107.2
Formed: O-N in CON 55.3, C-H in O=Cn1ncnn1 98.5
ΔH = 209.4 - 153.8 = 55.6 kcal/mol